Enthalpies of isomers (computed, isolated molecules, 298.15 K, from a machine-learned potential, ±0.3 kcal/mol)

**C18H32ClN3**

isomer	relative enthalpy (kcal/mol)
Cl[C@H]1CC[C@H]2[C@@H](CN[C@]34CCCC[C@@H]3CNCC4)CC[C@@H]2N1	7.5
Cl[C@H]1CC[C@@H]2[C@H](CN[C@]34CCCC[C@@H]3CNCC4)CC[C@H]2N1	0.0
Cl[C@H]1CC[C@H]2[C@H](CN[C@@]34CCCC[C@@H]3CNCC4)CC[C@H]2N1	2.4
Cl[C@H]1CC[C@H]2[C@H](CN[C@@]34CCCC[C@H]3CNCC4)CC[C@H]2N1	2.1

**C8H10OS**

isomer	relative enthalpy (kcal/mol)
CS[C@@H]1C=C[C@H](C=O)C=C1	0.0
CS[C@@H]1C=C[C@@H](C=O)C=C1	0.1